Bonds broken and formed (computed, gas phase, 298.15 K, bond dissociation enthalpies in kJ/mol, from a machine-learned potential, ±2 kJ/mol):

O=Cc1ccc(C(F)(F)F)cc1 + OO (hydrogen peroxide) → OC(F)(F)F + O=Cc1ccc(O)cc1
Broken: C-C in O=Cc1ccc(C(F)(F)F)cc1 458, O-O in OO (hydrogen peroxide) 210
Formed: C-O in OC(F)(F)F 480, C-O in O=Cc1ccc(O)cc1 471
ΔH = 668 - 951 = -283 kJ/mol

N#Cc1ccc(-n2cccc2)cc1 + CCl (chloromethane) → C (methane) + N#Cc1ccc(-n2cccc2Cl)cc1
Broken: H-C in N#Cc1ccc(-n2cccc2)cc1 500, C-Cl in CCl (chloromethane) 350
Formed: H-C in C (methane) 438, C-Cl in N#Cc1ccc(-n2cccc2Cl)cc1 417
ΔH = 850 - 855 = -5 kJ/mol

BrCC(Br)C1CCC1 + O (water) → OCBr + BrCC1CCC1
Broken: C-C in BrCC(Br)C1CCC1 368, O-H in O (water) 496
Formed: C-O in OCBr 397, C-H in BrCC1CCC1 409
ΔH = 864 - 806 = 58 kJ/mol

CC(CN)COC(F)(F)F + OO (hydrogen peroxide) → OCOC(F)(F)F + CC(O)CN
Broken: C-C in CC(CN)COC(F)(F)F 381, O-O in OO (hydrogen peroxide) 210
Formed: C-O in OCOC(F)(F)F 418, C-O in CC(O)CN 413
ΔH = 591 - 831 = -240 kJ/mol